## Reaction energies (calculated, gas phase, 298.15 K, ±0.03 eV)

reaction: heat of reaction (eV)
CC(O)C(O)C(=O)OCCO = CC(=O)C(O)C(=O)OCCO + [H][H] (hydrogen): 0.676
CC#CCO + COC(=O)O = CC#CCOC(=O)OC + O (water): -0.121
NC(=O)c1coc(CCl)n1 + Cl (hydrogen chloride) = Cc1nc(C(N)=O)co1 + ClCl (chlorine): 1.009
C#Cn1nnnc1CC + CC (ethane) = C#Cn1nnnc1C(C)C + C (methane): -0.186
Clc1csc(Oc2ccccc2)c1 + Cl (hydrogen chloride) = c1ccc(Oc2cccs2)cc1 (2-phenoxythiophene) + ClCl (chlorine): 1.165
CC=CNC(CCO)c1cccs1 = C=CC(NC=CC)c1cccs1 + O (water): 0.457
CS(=O)(=O)c1nc(Br)c([N+](=O)[O-])s1 + O (water) = CS(=O)(=O)c1nc(Br)cs1 + O[N+](=O)[O-] (nitric acid): 0.848
CC(=O)O (acetic acid) + CC(C)C(C)C = CC(C)C(C)CC(=O)O + C (methane): -0.113
C#CC (propyne) + CS(=O)(=O)NCC(=O)O = C#CCS(=O)(=O)NCC(=O)O + C (methane): 0.010
CCNc1cccc(C(F)(F)F)c1 + NC=O (formamide) = NC(=O)CNc1cccc(C(F)(F)F)c1 + C (methane): -0.390
CC(C)(Cl)ON=O + Cl (hydrogen chloride) = CC(C)ON=O + ClCl (chlorine): 1.337
CC1CCC(CCO)C1(O)C#N = CC1CCC(CCO)C1=O + C#N (hydrogen cyanide): 0.557